# Bond strengths of COC(=O)CCCCCSC, calculated (isolated molecules, 298.15 K, ±2 kJ/mol)

| bond | radicals formed | bond dissociation enthalpy (kJ/mol) |
| --- | --- | --- |
| C-O | methyl radical ([CH3]) + CSCCCCCC([O])=O | 367 |
| C-O | methoxy radical (C[O]) + CSCCCCC[C]=O | 420 |
| C-C | CO[C]=O + [CH2]CCCCSC | 394 |
| C-C | [CH2]C(=O)OC + [CH2]CCCSC | 361 |
| C-C | [CH2]CC(=O)OC + [CH2]CCSC | 374 |
| C-C | [CH2]CCC(=O)OC + [CH2]CSC | 371 |
| C-C | [CH2]CCCC(=O)OC + [CH2]SC | 341 |
| C-S | [CH2]CCCCC(=O)OC + C[S] | 305 |
| C-S | COC(=O)CCCCC[S] + methyl radical ([CH3]) | 305 |
| C-H | [CH2]OC(=O)CCCCCSC + hydrogen atom ([H]) | 416 |
| C-H | COC(=O)[CH]CCCCSC + hydrogen atom ([H]) | 394 |
| C-H | COC(=O)C[CH]CCCSC + hydrogen atom ([H]) | 414 |
| C-H | COC(=O)CC[CH]CCSC + hydrogen atom ([H]) | 417 |
| C-H | COC(=O)CCC[CH]CSC + hydrogen atom ([H]) | 408 |
| C-H | COC(=O)CCCC[CH]SC + hydrogen atom ([H]) | 389 |
| C-H | [CH2]SCCCCCC(=O)OC + hydrogen atom ([H]) | 389 |